Acidities (computed, gas phase, 298.15 K, ±2 kJ/mol)

Cc1ccc(C(=O)Oc2c(N)cccc2S(N)(=O)=O)[nH]1

ion formed: atom | deprotonation enthalpy (kJ/mol)
- Cc1ccc(C(=O)Oc2c(N)cccc2S([NH-])(=O)=O)[nH]1: N | 1378
- Cc1ccc(C(=O)Oc2c(N)cccc2S(N)(=O)=O)[n-]1: N | 1387
- Cc1ccc(C(=O)Oc2c([NH-])cccc2S(N)(=O)=O)[nH]1: N | 1468

C=Cc1cc(S)no1

- C=Cc1cc([S-])no1: S | 1395

OB(O)c1cnn[nH]1

- [O-]B(O)c1cnn[nH]1: O | 1412
- OB(O)c1cnn[n-]1: N | 1442

NC(=O)CC=C[N+](=O)[O-]

- NC(=O)[CH-]C=C[N+](=O)[O-]: C | 1379
- [NH-]C(=O)CC=C[N+](=O)[O-]: N | 1450